**Bond lengths and angles (computed, isolated molecules, atoms numbered as in the SMILES, hydrogens last)**

O=C(Nc1ccccc1)Nc1cccc2ccccc12:

bond: length (Å)
O1=C2: 1.216
C2-N3: 1.367
N3-C4: 1.404
C4:C5: 1.397
C5:C6: 1.386
C6:C7: 1.391
C7:C8: 1.389
C8:C9: 1.392
C2-N10: 1.392
N10-C11: 1.418
C11:C12: 1.375
C12:C13: 1.410
C13:C14: 1.370
C14:C15: 1.416
C15:C16: 1.418
C16:C17: 1.370
C17:C18: 1.412
C18:C19: 1.371
C19:C20: 1.419
C9:C4: 1.395
C20:C11: 1.427
C20:C15: 1.421
N3-H21: 1.006
C5-H22: 1.083
C6-H23: 1.081
C7-H24: 1.080
C8-H25: 1.081
C9-H26: 1.076
N10-H27: 1.006
C12-H28: 1.082
C13-H29: 1.080
C14-H30: 1.082
C16-H31: 1.082
C17-H32: 1.081
C18-H33: 1.081
C19-H34: 1.080

angle: value (degrees)
O1-C2-N3: 125.2
O1-C2-N10: 120.5
N3-C2-N10: 114.3
C2-N3-C4: 127.8
N3-C4-C5: 116.5
N3-C4-C9: 123.8
C5-C4-C9: 119.7
C4-C5-C6: 120.5
C5-C6-C7: 120.2
C6-C7-C8: 119.1
C7-C8-C9: 121.4
C8-C9-C4: 119.1
C2-N10-C11: 125.7
N10-C11-C12: 120.2

O=C(Nc1ccccc1)Nc1cccc2ccncc12:

bond: length (Å)
O1=C2: 1.215
C2-N3: 1.384
N3-C4: 1.412
C4:C5: 1.395
C5:C6: 1.389
C6:C7: 1.391
C7:C8: 1.390
C8:C9: 1.390
C2-N10: 1.373
N10-C11: 1.398
C11:C12: 1.378
C12:C13: 1.410
C13:C14: 1.369
C14:C15: 1.414
C15:C16: 1.413
C16:C17: 1.368
C17:N18: 1.358
N18:C19: 1.314
C19:C20: 1.420
C9:C4: 1.396
C20:C11: 1.433
C20:C15: 1.417
N3-H21: 1.005
C5-H22: 1.082
C6-H23: 1.081
C7-H24: 1.080
C8-H25: 1.081
C9-H26: 1.081
N10-H27: 1.003
C12-H28: 1.076
C13-H29: 1.081
C14-H30: 1.081
C16-H31: 1.081
C17-H32: 1.081
C19-H33: 1.085

angle: value (degrees)
O1-C2-N3: 120.6
O1-C2-N10: 125.2
N3-C2-N10: 114.2
C2-N3-C4: 128.1
N3-C4-C5: 119.7
N3-C4-C9: 120.7
C5-C4-C9: 119.5
C4-C5-C6: 120.1
C5-C6-C7: 120.4
C6-C7-C8: 119.6
C7-C8-C9: 120.4
C8-C9-C4: 120.0
C2-N10-C11: 127.7
N10-C11-C12: 123.2

O=C(Nc1ccccc1)Nc1cccnc1:

bond: length (Å)
O1=C2: 1.216
C2-N3: 1.384
N3-C4: 1.411
C4:C5: 1.396
C5:C6: 1.390
C6:C7: 1.390
C7:C8: 1.391
C8:C9: 1.389
C2-N10: 1.370
N10-C11: 1.400
C11:C12: 1.393
C12:C13: 1.389
C13:C14: 1.387
C14:N15: 1.337
N15:C16: 1.328
C9:C4: 1.395
C16:C11: 1.399
N3-H17: 1.006
C5-H18: 1.081
C6-H19: 1.081
C7-H20: 1.080
C8-H21: 1.080
C9-H22: 1.082
N10-H23: 1.006
C12-H24: 1.076
C13-H25: 1.080
C14-H26: 1.081
C16-H27: 1.086

angle: value (degrees)
O1-C2-N3: 120.6
O1-C2-N10: 124.6
N3-C2-N10: 114.8
C2-N3-C4: 127.9
N3-C4-C5: 120.8
N3-C4-C9: 119.7
C5-C4-C9: 119.5
C4-C5-C6: 120.0
C5-C6-C7: 120.4
C6-C7-C8: 119.6
C7-C8-C9: 120.3
C8-C9-C4: 120.1
C2-N10-C11: 126.7
N10-C11-C12: 124.8

O=C(Nc1ccccc1)Nc1ccnc2nsnc12:

bond: length (Å)
O1=C2: 1.214
C2-N3: 1.375
N3-C4: 1.415
C4:C5: 1.394
C5:C6: 1.390
C6:C7: 1.390
C7:C8: 1.391
C8:C9: 1.389
C2-N10: 1.379
N10-C11: 1.380
C11:C12: 1.373
C12:C13: 1.426
C13:N14: 1.314
N14:C15: 1.356
C15:N16: 1.344
N16:S17: 1.604
S17:N18: 1.617
N18:C19: 1.338
C9:C4: 1.394
C19:C11: 1.425
C19:C15: 1.427
N3-H20: 1.006
C5-H21: 1.081
C6-H22: 1.080
C7-H23: 1.080
C8-H24: 1.081
C9-H25: 1.081
N10-H26: 1.009
C12-H27: 1.076
C13-H28: 1.083

angle: value (degrees)
O1-C2-N3: 121.6
O1-C2-N10: 123.7
N3-C2-N10: 114.7
C2-N3-C4: 128.0
N3-C4-C5: 120.6
N3-C4-C9: 119.5
C5-C4-C9: 119.8
C4-C5-C6: 119.9
C5-C6-C7: 120.3
C6-C7-C8: 119.7
C7-C8-C9: 120.3
C8-C9-C4: 120.0
C2-N10-C11: 125.8
N10-C11-C12: 128.4

O=C(Nc1ccccc1)Nc1ccncc1:

bond: length (Å)
O1=C2: 1.214
C2-N3: 1.381
N3-C4: 1.411
C4:C5: 1.395
C5:C6: 1.389
C6:C7: 1.391
C7:C8: 1.390
C8:C9: 1.391
C2-N10: 1.375
N10-C11: 1.395
C11:C12: 1.393
C12:C13: 1.390
C13:N14: 1.335
N14:C15: 1.336
C15:C16: 1.385
C9:C4: 1.396
C16:C11: 1.396
N3-H17: 1.005
C5-H18: 1.082
C6-H19: 1.081
C7-H20: 1.080
C8-H21: 1.081
C9-H22: 1.081
N10-H23: 1.006
C12-H24: 1.076
C13-H25: 1.083
C15-H26: 1.082
C16-H27: 1.082

angle: value (degrees)
O1-C2-N3: 120.8
O1-C2-N10: 124.7
N3-C2-N10: 114.5
C2-N3-C4: 129.0
N3-C4-C5: 119.4
N3-C4-C9: 121.0
C5-C4-C9: 119.5
C4-C5-C6: 120.1
C5-C6-C7: 120.3
C6-C7-C8: 119.5
C7-C8-C9: 120.4
C8-C9-C4: 119.9
C2-N10-C11: 127.0
N10-C11-C12: 124.6

O=C(Nc1ccccc1)Nc1ccnnc1:

bond: length (Å)
O1=C2: 1.214
C2-N3: 1.378
N3-C4: 1.415
C4:C5: 1.394
C5:C6: 1.389
C6:C7: 1.391
C7:C8: 1.390
C8:C9: 1.390
C2-N10: 1.378
N10-C11: 1.389
C11:C12: 1.382
C12:C13: 1.394
C13:N14: 1.329
N14:N15: 1.336
N15:C16: 1.322
C9:C4: 1.395
C16:C11: 1.404
N3-H17: 1.006
C5-H18: 1.081
C6-H19: 1.081
C7-H20: 1.080
C8-H21: 1.081
C9-H22: 1.081
N10-H23: 1.007
C12-H24: 1.076
C13-H25: 1.081
C16-H26: 1.085

angle: value (degrees)
O1-C2-N3: 121.4
O1-C2-N10: 124.0
N3-C2-N10: 114.6
C2-N3-C4: 127.6
N3-C4-C5: 119.8
N3-C4-C9: 120.4
C5-C4-C9: 119.8
C4-C5-C6: 120.0
C5-C6-C7: 120.3
C6-C7-C8: 119.7
C7-C8-C9: 120.3
C8-C9-C4: 119.9
C2-N10-C11: 126.1
N10-C11-C12: 126.2